# Calculated reaction thermochemistry (isolated molecules, 298.15 K, machine-learned potential, ±0.6 kcal/mol)

| reaction | type | ΔH (kcal/mol) | Gibbs energy of reaction (kcal/mol) |
| --- | --- | --- | --- |
| CC(CC=O)C(N)=O + water, O → CC(CC=O)C(=O)O + ammonia, N | hydrolysis of the C(=O)-N bond | 1.8 | 1.5 |
| CC(CC=O)C(N)=O + hydrogen, [H][H] → CC(CCO)C(N)=O | hydrogenation of the C=O bond | -16.7 | -7.7 |
| CC(CC=O)C(N)=O + methylamine, CN → CN=CCC(C)C(N)=O + water, O | imine formation with methylamine | -5.4 | -3.9 |
| CC(CC=O)C(N)=O + chlorine, ClCl → CC(C(N)=O)C(Cl)C=O + hydrogen chloride, Cl | chlorination of a saturated carbon | -27.0 | -26.8 |
| CC(CC=O)C(N)=O + hydrogen cyanide, C#N → CC(CC(O)C#N)C(N)=O | addition of hydrogen cyanide to the carbonyl group | -14.5 | -3.2 |
| CC(CC=O)C(N)=O + methanol, CO → COC(O)CC(C)C(N)=O | addition of methanol to the carbonyl group | -11.7 | 0.9 |
| CC(CC=O)C(N)=O + hydrogen peroxide, OO → CC(CC(=O)O)C(N)=O + water, O | oxidation of the C(=O)-H group with hydrogen peroxide | -88.6 | -87.3 |
| CC(CC=O)C(N)=O + water, O → CC(CC(O)O)C(N)=O | hydration of the carbonyl group | -7.0 | 4.2 |
| CC(CC=O)C1CCC1 + hydrogen, [H][H] → CCC(C)C(C)CC=O | opening of the four-membered ring with hydrogen | -32.6 | -25.1 |
| CC(CC=O)C1CCC1 + methanol, CO → COC(O)CC(C)C1CCC1 | addition of methanol to the carbonyl group | -10.7 | 2.2 |
| CC(CC=O)C1CCC1 + chlorine, ClCl → O=CCC(CCl)C1CCC1 + hydrogen chloride, Cl | chlorination of a saturated carbon | -29.6 | -28.9 |
| CC(CC=O)C1CCC1 + methylamine, CN → CN=CCC(C)C1CCC1 + water, O | imine formation with methylamine | -4.4 | -3.0 |
| CC(CC=O)C1CCC1 + hydrogen cyanide, C#N → CC(CC(O)C#N)C1CCC1 | addition of hydrogen cyanide to the carbonyl group | -12.7 | -1.7 |
| CC(CC=O)C1CCC1 + hydrogen, [H][H] → CCCCC(C)CC=O | opening of the four-membered ring with hydrogen | -32.7 | -25.8 |
| CC(CC=O)C1CCC1 + methane, C → ethane, CC + O=CCCC1CCC1 | exchange of groups with methane | 4.7 | 3.6 |
| CC(CC=O)C1CCC1 + hydrogen, [H][H] → CC(CCO)C1CCC1 | hydrogenation of the C=O bond | -15.9 | -7.2 |